# Bonds broken and formed, calculated (isolated molecules, 298.15 K, bond dissociation enthalpies in kJ/mol, from a machine-learned potential, ±2 kJ/mol)

C#CCCC(CO)CCO + O -> OCCC(O)CO + C#CCC: ΔH 30 kJ/mol
  broken: C-C in C#CCCC(CO)CCO 369, O-H in O 496
  formed: C-O in OCCC(O)CO 407, C-H in C#CCC 428